Deprotonation enthalpies of NCC(CCl)CC(=O)O (calculated, isolated molecules, 298.15 K, machine-learned potential, ±0.02 eV)

| ion formed | atom | deprotonation enthalpy (eV) |
| --- | --- | --- |
| NCC(CCl)CC(=O)[O-] | O | 14.614 |
| NCC([CH-]C(=O)O)CCl | C | 15.587 |